Relaxed molecules, calculated positions (Å). Atoms in the order of the SMILES, hydrogens last

atom x y z
C1 -2.554 -0.881 -2.105
C2 -1.486 -1.559 -2.518
C3 -0.235 -1.736 -1.713
C4 0.990 -1.287 -2.500
O5 1.157 -2.154 -3.597
C6 2.259 -1.777 -4.390
O7 -0.315 -0.983 -0.521
C8 0.358 -1.583 0.563
C9 0.376 -0.661 1.736
C10 -0.121 0.575 1.742
C11 -0.095 1.485 2.916
C12 0.496 2.909 2.742
C13 -0.601 3.436 3.690
C14 -1.414 2.167 3.362
H15 -3.423 -0.783 -2.739
H16 -2.576 -0.419 -1.129
H17 -1.462 -2.019 -3.497
H18 -0.113 -2.801 -1.480
H19 0.844 -0.253 -2.835
H20 1.875 -1.314 -1.853
H21 2.128 -0.770 -4.792
H22 3.187 -1.806 -3.812
H23 2.326 -2.486 -5.210
H24 1.389 -1.840 0.285
H25 -0.141 -2.523 0.833
H26 0.838 -1.062 2.632
H27 -0.579 0.958 0.836
H28 0.374 0.993 3.771
H29 1.539 3.060 3.012
H30 0.335 3.261 1.722
H31 -0.263 3.430 4.725
H32 -1.048 4.402 3.469
H33 -2.063 2.329 2.501
H34 -1.987 1.692 4.156

SMILES: C=C[C@@H](COC)OC/C=C/C1CCC1


atom x y z
C1 -1.074 3.338 -1.871
C2 -0.089 2.548 -2.287
C3 0.303 1.256 -1.638
O4 -0.510 1.052 -0.493
C5 -0.081 0.063 0.342
C6 -0.699 -0.156 1.507
C7 -0.319 -1.186 2.456
C8 -0.843 -1.366 3.712
C9 -0.255 -2.453 4.414
C10 0.704 -3.087 3.681
S11 0.894 -2.372 2.133
C12 0.151 0.122 -2.618
C13 1.252 -0.235 -3.509
O14 0.946 -1.040 -2.368
H15 -1.303 4.252 -2.399
H16 -1.660 3.089 -1.000
H17 0.491 2.808 -3.163
H18 1.357 1.298 -1.335
H19 0.762 -0.522 -0.004
H20 -1.536 0.473 1.782
H21 -1.618 -0.730 4.112
H22 -0.532 -2.748 5.414
H23 1.304 -3.937 3.959
H24 -0.867 -0.086 -2.926
H25 2.185 0.311 -3.440
H26 1.037 -0.694 -4.464

SMILES: C=C[C@@H](O/C=C/c1cccs1)[C@H]1CO1


atom x y z
C1 2.178 -0.710 1.036
C2 0.901 -0.963 1.317
C3 0.289 -0.745 2.668
C4 -0.027 -1.514 0.298
O5 0.439 -1.648 -1.043
C6 -0.614 -0.712 -0.789
C7 -0.311 0.741 -1.017
C8 -0.172 1.008 -2.511
C9 -1.410 1.594 -0.397
H10 2.570 -0.895 0.046
H11 2.845 -0.319 1.793
H12 1.024 -0.365 3.373
H13 -0.119 -1.676 3.065
H14 -0.537 -0.033 2.612
H15 -0.614 -2.363 0.643
H16 -1.579 -1.040 -1.171
H17 0.639 0.965 -0.527
H18 0.071 2.055 -2.694
H19 -1.107 0.786 -3.029
H20 0.612 0.390 -2.943
H21 -1.489 1.427 0.677
H22 -1.213 2.654 -0.561
H23 -2.378 1.364 -0.847

SMILES: C=C(C)[C@@H]1O[C@@H]1C(C)C


atom x y z
C1 -1.616 0.411 0.010
N2 -0.720 0.012 -1.107
C3 -1.470 -0.863 -2.041
O4 -0.296 1.126 -1.772
C5 0.471 -0.753 -0.612
C6 1.356 0.088 0.265
O7 0.891 -0.055 1.624
C8 1.557 0.668 2.531
F9 1.479 1.982 2.299
F10 2.859 0.362 2.573
F11 1.034 0.424 3.720
H12 -2.468 0.905 -0.444
H13 -1.075 1.114 0.629
H14 -1.923 -0.459 0.588
H15 -0.797 -1.111 -2.855
H16 -1.820 -1.759 -1.530
H17 -2.299 -0.278 -2.422
H18 0.146 -1.654 -0.089
H19 1.014 -1.017 -1.516
H20 2.383 -0.269 0.210
H21 1.296 1.125 -0.062

SMILES: C[N+](C)([O-])CCOC(F)(F)F